# Calculated enthalpies of isomers of C9H8N2OS (gas phase, 298.15 K, machine-learned potential, ±0.6 kcal/mol)

isomer: ΔH relative to the lowest isomer listed (kcal/mol)
c1csc(-c2cc([C@@H]3CO3)[nH]n2)c1: 45.9
Nc1ccc(-c2cc(S)no2)cc1: 30.9
N#CCOC(=S)Cc1ccncc1: 30.1
OCc1nccc(-c2cccs2)n1: 8.6
N#CCC(=O)Nc1cccc(S)c1: 0.0